Computed bond dissociation enthalpies of NS(=O)(=O)C1CCOC1 (gas phase, 298.15 K, ±2 kJ/mol)

| bond | radicals formed | bond dissociation enthalpy (kJ/mol) |
| --- | --- | --- |
| N-H | [NH]S(=O)(=O)C1CCOC1 + [H] | 445 |
| C-H | NS(=O)(=O)[C]1CCOC1 + [H] | 412 |
| C-H | NS(=O)(=O)C1[CH]COC1 + [H] | 409 |
| C-H | NS(=O)(=O)C1C[CH]OC1 + [H] | 398 |
| C-H | NS(=O)(=O)C1[CH]OCC1 + [H] | 385 |
| N-S | [NH2] + O=[S](=O)C1CCOC1 | 326 |
| C-S | N[S](=O)=O + [CH]1CCOC1 | 308 |